# Bonds broken and formed (computed, gas phase, 298.15 K, bond dissociation enthalpies in kcal/mol, ±0.5 kcal/mol)

CCNC(=O)CN(C)C + bromine (BrBr) -> CN(C)CC(=O)Br + CCNBr
Broken: C-N in CCNC(=O)CN(C)C 97.9, Br-Br in bromine (BrBr) 46.0
Formed: C-Br in CN(C)CC(=O)Br 69.0, N-Br in CCNBr 49.8
ΔH = 143.9 - 118.8 = 25.1 kcal/mol

CC(C)(O)CC(=O)O + chlorine (ClCl) -> CC(O)(CCl)CC(=O)O + hydrogen chloride (Cl)
Broken: C-H in CC(C)(O)CC(=O)O 103.1, Cl-Cl in chlorine (ClCl) 57.8
Formed: C-Cl in CC(O)(CCl)CC(=O)O 86.5, H-Cl in hydrogen chloride (Cl) 103.0
ΔH = 160.9 - 189.5 = -28.6 kcal/mol